Electron affinities of radicals, calculated (isolated molecules, 298.15 K, machine-learned potential, ±0.6 kcal/mol)

radical: anion | electron affinity (kcal/mol)
[NH]Cc1cccc2ccc(O)cc12: [NH-]Cc1cccc2ccc(O)cc12 | 28.1
NCc1cccc2ccc([O])cc12: NCc1cccc2ccc([O-])cc12 | 58.5
COC(=O)[C](O)C(=O)OCNC(C)=O: COC(=O)[C-](O)C(=O)OCNC(C)=O | 54.7
COC(=O)C([O])C(=O)OCNC(C)=O: COC(=O)C([O-])C(=O)OCNC(C)=O | 67.6
COC(=O)C(O)C(=O)OC[N]C(C)=O: COC(=O)C(O)C(=O)OC[N-]C(C)=O | 76.9
[CH2]C(=O)NCOC(=O)C(O)C(=O)OC: [CH2-]C(=O)NCOC(=O)C(O)C(=O)OC | 50.4
COc1ccc2cccc(C[O])c2c1: COc1ccc2cccc(C[O-])c2c1 | 53.2